Geometry and vibrations of CS(=O)(=O)c1cccc(C(F)F)c1OCc1n[nH]c2c1CCCC2, C16H18F2N2O3S, computed (gas phase, Å, at the energy minimum)

Harmonic vibrations (cm^-1): 16, 24, 36, 46, 66, 74, 91, 109, 118, 133, 142, 176, 213, 224, 230, 254, 266, 281, 291, 308, 312, 315, 352, 396, 418, 423, 449, 497, 498, 514, 529, 546, 553, 570, 606, 611, 647, 668, 704, 736, 741, 768, 785, 806, 826, 834, 864, 875, 892, 925, 947, 962, 980, 981, 983, 990, 998, 1008, 1076, 1083, 1091, 1093, 1109, 1124, 1162, 1163, 1185, 1187, 1192, 1216, 1224, 1252, 1268, 1272, 1276, 1293, 1309, 1312, 1348, 1363, 1367, 1371, 1380, 1390, 1398, 1403, 1427, 1448, 1456, 1472, 1483, 1486, 1492, 1494, 1500, 1505, 1512, 1524, 1561, 1631, 1634, 1644, 3022, 3026, 3028, 3036, 3059, 3061, 3073, 3087, 3091, 3094, 3121, 3131, 3164, 3181, 3197, 3208, 3218, 3679
Zero-point energy: 868.8 kJ/mol
Entropy at 298.15 K (vibrations below 60 cm^-1 counted as 60): 645.2 J/(mol K)
Rotational constants (GHz): 0.311, 0.161, 0.112

42
C16H18F2N2O3S
H -0.9237 0.4593 -2.0757
C 1.7411 2.5118 -0.5826
S 2.7717 1.3634 0.2852
O 4.0730 1.9570 0.3787
H 1.2521 -1.8853 0.7286
H -0.7419 -5.4154 2.2026
O -0.1769 1.1226 -0.2464
C -1.8716 2.9340 -1.6409
N -2.5595 -0.8551 -0.5501
C -0.8139 -2.1029 0.1957
C -1.9828 -2.6773 0.6392
C -2.0993 -3.9049 1.4758
H -0.6393 -5.1289 0.4724
H -2.8987 -4.5540 1.1144
H -2.2700 2.1617 -0.9874
H -2.3463 -3.6333 2.5055
C 2.3140 3.6810 -1.0676
H 1.9730 5.4991 -2.1526
O 2.6263 0.0640 -0.3057
C -0.4039 3.1788 -1.4544
C 0.5370 -2.6735 0.4929
H 2.1276 2.3049 2.3390
H 2.6915 0.6143 2.4668
C 0.3824 2.2465 -0.7796
C 0.4173 -3.6720 1.6473
C 0.1778 4.3438 -1.9493
C -0.4023 0.0560 -1.2074
C -1.2322 -0.9728 -0.5398
H 0.2663 -3.1250 2.5824
C 1.5307 4.5931 -1.7661
N -2.9912 -1.9004 0.1762
C 2.0736 1.3112 1.9037
H 0.5686 -0.3392 -1.5042
H 1.0499 0.9563 1.8282
H -3.9780 -2.0352 0.2933
H 1.3467 -4.2321 1.7501
H 0.9284 -3.1848 -0.3911
F -2.1218 2.5705 -2.9325
C -0.7524 -4.6359 1.4412
F -2.5635 4.0851 -1.4274
H 3.3661 3.8538 -0.8930
H -0.4457 5.0598 -2.4655